Computed proton affinities (gas phase, 298.15 K, from a machine-learned potential, ±0.5 kcal/mol):

COC1(NN)CCCC(NN)O1:

{"ion_formed": "COC1(NN)CCCC(N[NH3+])O1", "atom": "N", "proton_affinity_kcal_per_mol": 226.7}
{"ion_formed": "COC1(N[NH3+])CCCC(NN)O1", "atom": "N", "proton_affinity_kcal_per_mol": 225.4}
{"ion_formed": "COC1([NH2+]N)CCCC(NN)O1", "atom": "N", "proton_affinity_kcal_per_mol": 225.0}
{"ion_formed": "COC1(NN)CCCC([NH2+]N)O1", "atom": "N", "proton_affinity_kcal_per_mol": 224.5}

CC1c2c(csc2O)OC1N(O)C(=O)O:

{"ion_formed": "CC1c2c(csc2O)OC1N(O)C(O)=[OH+]", "atom": "O", "proton_affinity_kcal_per_mol": 205.3}
{"ion_formed": "CC1c2c(csc2O)OC1N(O)C(=O)[OH2+]", "atom": "O", "proton_affinity_kcal_per_mol": 175.3}
{"ion_formed": "CC1c2c(csc2[OH2+])OC1N(O)C(=O)O", "atom": "O", "proton_affinity_kcal_per_mol": 174.7}

CC(C)C1CC2CCCCOC2(Cc2nc[nH]n2)C1:

{"ion_formed": "CC(C)C1CC2CCCCOC2(Cc2n[nH]c[nH+]2)C1", "atom": "N", "proton_affinity_kcal_per_mol": 230.5}
{"ion_formed": "CC(C)C1CC2CCCC[OH+]C2(Cc2nc[nH]n2)C1", "atom": "O", "proton_affinity_kcal_per_mol": 227.2}
{"ion_formed": "CC(C)C1CC2CCCCOC2(Cc2nc[nH][nH+]2)C1", "atom": "N", "proton_affinity_kcal_per_mol": 221.6}

C#Cc1ccc(O)s1:

{"ion_formed": "C#Cc1ccc([OH2+])s1", "atom": "O", "proton_affinity_kcal_per_mol": 169.9}

CCc1c[nH]c(C#N)n1:

{"ion_formed": "CCc1c[nH]c(C#N)[nH+]1", "atom": "N", "proton_affinity_kcal_per_mol": 215.3}
{"ion_formed": "CCc1c[nH]c(C#[NH+])n1", "atom": "N", "proton_affinity_kcal_per_mol": 190.9}

COc1c(C)cccc1Cc1ccccc1:

{"ion_formed": "C[OH+]c1c(C)cccc1Cc1ccccc1", "atom": "O", "proton_affinity_kcal_per_mol": 203.8}

CC(=O)Oc1csc(CN)n1:

{"ion_formed": "CC(=O)Oc1csc(CN)[nH+]1", "atom": "N", "proton_affinity_kcal_per_mol": 225.7}
{"ion_formed": "CC(=O)Oc1csc(C[NH3+])n1", "atom": "N", "proton_affinity_kcal_per_mol": 220.6}

CC(S)CCF:

{"ion_formed": "CC([SH2+])CCF", "atom": "S", "proton_affinity_kcal_per_mol": 193.9}